Computed reaction thermochemistry (isolated molecules, 298.15 K, ±3 kJ/mol):

reaction	heat of reaction (kJ/mol)
COC(=O)C(O)=CC(=O)CS + ClCl = O=C(C=C(O)C(=O)OCCl)CS + Cl	-108